# Computed deprotonation enthalpy by substituent (isolated molecules, 298.15 K, machine-learned potential, ±0.5 kcal/mol)

{"substituent": "nitro", "molecule": "O=C(CS)OC[N+](=O)[O-]", "product": "O=C(CS)O[CH-][N+](=O)[O-]", "deprotonation_enthalpy_kcal_per_mol": 344.9}
{"substituent": "formyl", "molecule": "O=CCOC(=O)CS", "product": "O=C[CH-]OC(=O)CS", "deprotonation_enthalpy_kcal_per_mol": 352.2}
{"substituent": "acetyl", "molecule": "CC(=O)COC(=O)CS", "product": "CC(=O)[CH-]OC(=O)CS", "deprotonation_enthalpy_kcal_per_mol": 355.9}
{"substituent": "carboxy", "molecule": "O=C(O)COC(=O)CS", "product": "O=C(O)[CH-]OC(=O)CS", "deprotonation_enthalpy_kcal_per_mol": 359.0}
{"substituent": "cyano", "molecule": "N#CCOC(=O)CS", "product": "N#C[CH-]OC(=O)CS", "deprotonation_enthalpy_kcal_per_mol": 359.2}
{"substituent": "methylsulfonyl", "molecule": "CS(=O)(=O)COC(=O)CS", "product": "CS(=O)(=O)[CH-]OC(=O)CS", "deprotonation_enthalpy_kcal_per_mol": 359.2}
{"substituent": "methoxycarbonyl", "molecule": "COC(=O)COC(=O)CS", "product": "COC(=O)[CH-]OC(=O)CS", "deprotonation_enthalpy_kcal_per_mol": 361.8}
{"substituent": "carbamoyl", "molecule": "NC(=O)COC(=O)CS", "product": "NC(=O)[CH-]OC(=O)CS", "deprotonation_enthalpy_kcal_per_mol": 366.1}